## Calculated bond lengths and angles of C=C[C@H](N/C=C/Br)c1ccco1 (isolated molecules, atoms numbered as in the SMILES, hydrogens last)

| bond | length (Å) |
| --- | --- |
| C1=C2 | 1.330 |
| C2-C3 | 1.508 |
| C3-N4 | 1.448 |
| N4-C5 | 1.383 |
| C5=C6 | 1.336 |
| C6-Br7 | 1.885 |
| C3-C8 | 1.497 |
| C8:C9 | 1.356 |
| C9:C10 | 1.434 |
| C10:C11 | 1.354 |
| C11:O12 | 1.362 |
| O12:C8 | 1.362 |
| C1-H13 | 1.082 |
| C1-H14 | 1.080 |
| C2-H15 | 1.083 |
| C3-H16 | 1.096 |
| N4-H17 | 1.006 |
| C5-H18 | 1.082 |
| C6-H19 | 1.077 |
| C9-H20 | 1.076 |
| C10-H21 | 1.075 |
| C11-H22 | 1.074 |

| angle | value (degrees) |
| --- | --- |
| C1-C2-C3 | 124.8 |
| C2-C3-N4 | 107.9 |
| C2-C3-C8 | 113.1 |
| N4-C3-C8 | 113.2 |
| C3-N4-C5 | 121.2 |
| N4-C5-C6 | 125.9 |
| C5-C6-Br7 | 120.3 |
| C3-C8-C9 | 133.8 |
| C3-C8-O12 | 115.9 |
| C9-C8-O12 | 110.3 |
| C8-C9-C10 | 106.2 |
| C9-C10-C11 | 106.1 |
| C10-C11-O12 | 110.5 |
| C11-O12-C8 | 106.9 |